Calculated positions (Å), molecules relaxed and distorted. Atoms in the order of the SMILES, hydrogens last

C=CC1CCCC1

Relaxed:
atom	x (Å)	y (Å)	z (Å)
C1	0.161	-2.257	1.948
C2	0.565	-1.116	1.391
C3	-0.107	-0.430	0.250
C4	0.802	-0.216	-0.964
C5	0.069	0.833	-1.811
C6	-0.805	1.634	-0.816
C7	-0.546	1.005	0.561
H8	-0.720	-2.773	1.589
H9	0.698	-2.701	2.773
H10	1.453	-0.623	1.778
H11	-0.982	-1.013	-0.056
H12	1.759	0.180	-0.614
H13	1.007	-1.139	-1.504
H14	-0.559	0.342	-2.554
H15	0.765	1.470	-2.355
H16	-0.569	2.697	-0.824
H17	-1.858	1.542	-1.078
H18	0.279	1.517	1.063
H19	-1.409	1.047	1.223

94.7 kJ/mol higher:
atom	x (Å)	y (Å)	z (Å)
C1	0.161	-2.257	1.948
C2	0.565	-1.116	1.391
C3	-0.107	-0.430	0.250
C4	0.802	-0.216	-0.964
C5	0.069	0.833	-1.811
C6	-0.805	1.634	-0.816
C7	-0.546	1.005	0.561
H8	-0.720	-2.773	1.589
H9	0.698	-2.701	2.773
H10	1.453	-0.623	1.778
H11	-0.982	-1.013	-0.056
H12	1.759	0.180	-0.614
H13	1.007	-1.139	-1.504
H14	-0.559	0.342	-2.554
H15	0.973	1.662	-2.519
H16	-0.569	2.697	-0.824
H17	-1.858	1.542	-1.078
H18	0.279	1.517	1.063
H19	-1.409	1.047	1.223

C/N=C\CC(C)(C)C

Relaxed:
atom	x (Å)	y (Å)	z (Å)
C1	-0.476	-2.616	1.265
N2	-1.274	-2.260	0.108
C3	-0.860	-1.402	-0.734
C4	0.417	-0.605	-0.760
C5	0.250	0.846	-0.265
C6	-0.130	0.854	1.214
C7	1.581	1.568	-0.449
C8	-0.829	1.567	-1.071
H9	-1.019	-2.313	2.160
H10	-0.388	-3.701	1.297
H11	0.523	-2.179	1.304
H12	-1.542	-1.204	-1.560
H13	0.763	-0.573	-1.797
H14	1.200	-1.089	-0.177
H15	-0.250	1.879	1.568
H16	0.644	0.377	1.818
H17	-1.068	0.324	1.384
H18	1.513	2.596	-0.091
H19	1.869	1.594	-1.501
H20	2.377	1.070	0.108
H21	-0.601	1.542	-2.138
H22	-1.809	1.115	-0.920
H23	-0.891	2.611	-0.764

121.9 kJ/mol higher:
atom	x (Å)	y (Å)	z (Å)
C1	-0.442	-2.619	1.280
N2	-1.253	-2.281	0.128
C3	-0.835	-1.359	-0.690
C4	0.388	-0.630	-0.776
C5	0.194	0.855	-0.250
C6	-0.124	0.844	1.132
C7	1.567	1.619	-0.446
C8	-0.857	1.531	-1.010
H9	-1.059	-2.306	2.144
H10	-0.367	-3.709	1.292
H11	0.500	-2.248	1.317
H12	-1.555	-1.175	-1.534
H13	0.801	-0.600	-1.785
H14	1.281	-1.103	-0.205
H15	-0.234	1.915	1.599
H16	0.692	0.428	1.775
H17	-1.067	0.265	1.340
H18	1.407	2.607	-0.058
H19	1.892	1.649	-1.600
H20	2.339	1.019	0.065
H21	-0.593	1.557	-2.114
H22	-1.774	1.116	-0.973
H23	-0.928	2.569	-0.744